# Bond strengths (computed, gas phase, 298.15 K, ±0.02 eV)

## CN(C)c1cccc2cc[nH]c12

{"bond": "C-H", "radicals_formed": "CN(C)c1cccc2[c]c[nH]c12 + hydrogen atom ([H])", "bond_dissociation_enthalpy_ev": 5.193}
{"bond": "C-H", "radicals_formed": "CN(C)c1cccc2c[c][nH]c12 + hydrogen atom ([H])", "bond_dissociation_enthalpy_ev": 5.158}
{"bond": "C-H", "radicals_formed": "CN(C)c1cc[c]c2cc[nH]c12 + hydrogen atom ([H])", "bond_dissociation_enthalpy_ev": 4.923}
{"bond": "C-H", "radicals_formed": "CN(C)c1[c]ccc2cc[nH]c12 + hydrogen atom ([H])", "bond_dissociation_enthalpy_ev": 4.890}
{"bond": "C-H", "radicals_formed": "CN(C)c1c[c]cc2cc[nH]c12 + hydrogen atom ([H])", "bond_dissociation_enthalpy_ev": 4.881}
{"bond": "C-N", "radicals_formed": "C[N]C + [c]1cccc2cc[nH]c12", "bond_dissociation_enthalpy_ev": 4.128}
{"bond": "C-H", "radicals_formed": "[CH2]N(C)c1cccc2cc[nH]c12 + hydrogen atom ([H])", "bond_dissociation_enthalpy_ev": 3.928}
{"bond": "N-H", "radicals_formed": "CN(C)c1cccc2c1[N]C=C2 + hydrogen atom ([H])", "bond_dissociation_enthalpy_ev": 3.836}
{"bond": "C-N", "radicals_formed": "methyl radical ([CH3]) + C[N]c1cccc2cc[nH]c12", "bond_dissociation_enthalpy_ev": 2.801}

## CC(=O)NCC(=S)CF

{"bond": "N-H", "radicals_formed": "CC(=O)[N]CC(=S)CF + hydrogen atom ([H])", "bond_dissociation_enthalpy_ev": 4.728}
{"bond": "C-H", "radicals_formed": "[CH2]C(=O)NCC(=S)CF + hydrogen atom ([H])", "bond_dissociation_enthalpy_ev": 4.268}
{"bond": "C-N", "radicals_formed": "acetyl radical (C[C]=O) + [NH]CC(=S)CF", "bond_dissociation_enthalpy_ev": 4.197}
{"bond": "C-F", "radicals_formed": "[CH2]C(=S)CNC(C)=O + fluorine atom ([F])", "bond_dissociation_enthalpy_ev": 4.038}
{"bond": "C-C", "radicals_formed": "methyl radical ([CH3]) + O=[C]NCC(=S)CF", "bond_dissociation_enthalpy_ev": 3.868}
{"bond": "C-C", "radicals_formed": "CC(=O)NC[C]=S + [CH2]F", "bond_dissociation_enthalpy_ev": 3.718}
{"bond": "C-H", "radicals_formed": "CC(=O)NCC(=S)[CH]F + hydrogen atom ([H])", "bond_dissociation_enthalpy_ev": 3.451}
{"bond": "C-C", "radicals_formed": "[CH2]NC(C)=O + FC[C]=S", "bond_dissociation_enthalpy_ev": 3.397}
{"bond": "C-N", "radicals_formed": "CC([NH])=O + [CH2]C(=S)CF", "bond_dissociation_enthalpy_ev": 3.328}
{"bond": "C-H", "radicals_formed": "CC(=O)N[CH]C(=S)CF + hydrogen atom ([H])", "bond_dissociation_enthalpy_ev": 2.989}

## CC(=O)Nc1ncccc1C(C)(C)C

{"bond": "C-H", "radicals_formed": "CC(=O)Nc1nc[c]cc1C(C)(C)C + hydrogen atom ([H])", "bond_dissociation_enthalpy_ev": 4.946}
{"bond": "C-H", "radicals_formed": "CC(=O)Nc1ncc[c]c1C(C)(C)C + hydrogen atom ([H])", "bond_dissociation_enthalpy_ev": 4.769}
{"bond": "C-H", "radicals_formed": "CC(=O)Nc1n[c]ccc1C(C)(C)C + hydrogen atom ([H])", "bond_dissociation_enthalpy_ev": 4.672}
{"bond": "C-N", "radicals_formed": "CC([NH])=O + CC(C)(C)c1[c]nccc1", "bond_dissociation_enthalpy_ev": 4.391}
{"bond": "C-H", "radicals_formed": "[CH2]C(C)(C)c1cccnc1NC(C)=O + hydrogen atom ([H])", "bond_dissociation_enthalpy_ev": 4.285}
{"bond": "C-H", "radicals_formed": "[CH2]C(=O)Nc1ncccc1C(C)(C)C + hydrogen atom ([H])", "bond_dissociation_enthalpy_ev": 4.252}
{"bond": "N-H", "radicals_formed": "CC(=O)[N]c1ncccc1C(C)(C)C + hydrogen atom ([H])", "bond_dissociation_enthalpy_ev": 4.099}
{"bond": "C-C", "radicals_formed": "CC(=O)Nc1[c]cccn1 + tert-butyl radical (C[C](C)C)", "bond_dissociation_enthalpy_ev": 4.001}
{"bond": "C-C", "radicals_formed": "methyl radical ([CH3]) + CC(C)(C)c1cccnc1N[C]=O", "bond_dissociation_enthalpy_ev": 3.830}
{"bond": "C-N", "radicals_formed": "acetyl radical (C[C]=O) + CC(C)(C)c1cccnc1[NH]", "bond_dissociation_enthalpy_ev": 3.471}
{"bond": "C-C", "radicals_formed": "C[C](C)c1cccnc1NC(C)=O + methyl radical ([CH3])", "bond_dissociation_enthalpy_ev": 3.229}

## NCc1cocn1

{"bond": "C-H", "radicals_formed": "NCc1[c]ocn1 + hydrogen atom ([H])", "bond_dissociation_enthalpy_ev": 5.269}
{"bond": "C-H", "radicals_formed": "NCc1co[c]n1 + hydrogen atom ([H])", "bond_dissociation_enthalpy_ev": 5.144}
{"bond": "C-C", "radicals_formed": "[CH2]N + [c]1cocn1", "bond_dissociation_enthalpy_ev": 4.498}
{"bond": "N-H", "radicals_formed": "[NH]Cc1cocn1 + hydrogen atom ([H])", "bond_dissociation_enthalpy_ev": 4.370}
{"bond": "C-H", "radicals_formed": "N[CH]c1cocn1 + hydrogen atom ([H])", "bond_dissociation_enthalpy_ev": 3.535}
{"bond": "C-N", "radicals_formed": "amino radical ([NH2]) + [CH2]c1cocn1", "bond_dissociation_enthalpy_ev": 3.249}

## C#CN1CC(C#N)CC1=O

{"bond": "C-H", "radicals_formed": "[C]#CN1CC(C#N)CC1=O + hydrogen atom ([H])", "bond_dissociation_enthalpy_ev": 5.417}
{"bond": "C-N", "radicals_formed": "[C]#C + N#CC1C[N]C(=O)C1", "bond_dissociation_enthalpy_ev": 5.333}
{"bond": "C-C", "radicals_formed": "C#CN1C[CH]CC1=O + [C]#N", "bond_dissociation_enthalpy_ev": 5.006}
{"bond": "C-H", "radicals_formed": "C#CN1CC(C#N)[CH]C1=O + hydrogen atom ([H])", "bond_dissociation_enthalpy_ev": 4.204}
{"bond": "C-H", "radicals_formed": "C#CN1[CH]C(C#N)CC1=O + hydrogen atom ([H])", "bond_dissociation_enthalpy_ev": 4.144}
{"bond": "C-H", "radicals_formed": "C#CN1C[C](C#N)CC1=O + hydrogen atom ([H])", "bond_dissociation_enthalpy_ev": 3.899}

## CN(C)c1ccncc1C=O

{"bond": "C-H", "radicals_formed": "CN(C)c1[c]cncc1C=O + hydrogen atom ([H])", "bond_dissociation_enthalpy_ev": 4.877}
{"bond": "C-H", "radicals_formed": "CN(C)c1c[c]ncc1C=O + hydrogen atom ([H])", "bond_dissociation_enthalpy_ev": 4.667}
{"bond": "C-H", "radicals_formed": "CN(C)c1ccn[c]c1C=O + hydrogen atom ([H])", "bond_dissociation_enthalpy_ev": 4.619}
{"bond": "C-N", "radicals_formed": "C[N]C + O=Cc1[c]ccnc1", "bond_dissociation_enthalpy_ev": 4.148}
{"bond": "C-C", "radicals_formed": "CN(C)c1[c]cncc1 + formyl radical ([CH]=O)", "bond_dissociation_enthalpy_ev": 4.118}
{"bond": "C-H", "radicals_formed": "[CH2]N(C)c1ccncc1C=O + hydrogen atom ([H])", "bond_dissociation_enthalpy_ev": 4.006}
{"bond": "C-H", "radicals_formed": "CN(C)c1ccncc1[C]=O + hydrogen atom ([H])", "bond_dissociation_enthalpy_ev": 3.893}
{"bond": "C-N", "radicals_formed": "methyl radical ([CH3]) + C[N]c1ccncc1C=O", "bond_dissociation_enthalpy_ev": 3.185}

## CC(=O)NCNC(=O)CN(C)C

{"bond": "N-H", "radicals_formed": "CC(=O)NC[N]C(=O)CN(C)C + hydrogen atom ([H])", "bond_dissociation_enthalpy_ev": 4.913}
{"bond": "N-H", "radicals_formed": "CC(=O)[N]CNC(=O)CN(C)C + hydrogen atom ([H])", "bond_dissociation_enthalpy_ev": 4.741}
{"bond": "C-N", "radicals_formed": "CC(=O)NC[NH] + CN(C)C[C]=O", "bond_dissociation_enthalpy_ev": 4.365}
{"bond": "C-N", "radicals_formed": "acetyl radical (C[C]=O) + CN(C)CC(=O)NC[NH]", "bond_dissociation_enthalpy_ev": 4.294}
{"bond": "C-H", "radicals_formed": "[CH2]C(=O)NCNC(=O)CN(C)C + hydrogen atom ([H])", "bond_dissociation_enthalpy_ev": 4.260}
{"bond": "C-N", "radicals_formed": "[CH2]NC(C)=O + CN(C)CC([NH])=O", "bond_dissociation_enthalpy_ev": 4.238}
{"bond": "C-H", "radicals_formed": "CC(=O)N[CH]NC(=O)CN(C)C + hydrogen atom ([H])", "bond_dissociation_enthalpy_ev": 4.204}
{"bond": "C-H", "radicals_formed": "[CH2]N(C)CC(=O)NCNC(C)=O + hydrogen atom ([H])", "bond_dissociation_enthalpy_ev": 4.061}
{"bond": "C-N", "radicals_formed": "CC([NH])=O + [CH2]NC(=O)CN(C)C", "bond_dissociation_enthalpy_ev": 4.038}
{"bond": "C-H", "radicals_formed": "CC(=O)NCNC(=O)[CH]N(C)C + hydrogen atom ([H])", "bond_dissociation_enthalpy_ev": 3.871}
{"bond": "C-C", "radicals_formed": "methyl radical ([CH3]) + CN(C)CC(=O)NCN[C]=O", "bond_dissociation_enthalpy_ev": 3.865}
{"bond": "C-C", "radicals_formed": "CC(=O)NCN[C]=O + [CH2]N(C)C", "bond_dissociation_enthalpy_ev": 3.583}
{"bond": "C-N", "radicals_formed": "C[N]CC(=O)NCNC(C)=O + methyl radical ([CH3])", "bond_dissociation_enthalpy_ev": 3.419}
{"bond": "C-N", "radicals_formed": "[CH2]C(=O)NCNC(C)=O + C[N]C", "bond_dissociation_enthalpy_ev": 3.377}

## N#CCCCCC(=O)N=[N+]=[N-]

{"bond": "C-C", "radicals_formed": "[C]#N + [CH2]CCCC(=O)N=[N+]=[N-]", "bond_dissociation_enthalpy_ev": 5.277}
{"bond": "C-H", "radicals_formed": "N#CC[CH]CCC(=O)N=[N+]=[N-] + hydrogen atom ([H])", "bond_dissociation_enthalpy_ev": 4.337}
{"bond": "C-H", "radicals_formed": "N#CCC[CH]CC(=O)N=[N+]=[N-] + hydrogen atom ([H])", "bond_dissociation_enthalpy_ev": 4.324}
{"bond": "C-H", "radicals_formed": "N#C[CH]CCCC(=O)N=[N+]=[N-] + hydrogen atom ([H])", "bond_dissociation_enthalpy_ev": 4.058}
{"bond": "C-H", "radicals_formed": "N#CCCC[CH]C(=O)N=[N+]=[N-] + hydrogen atom ([H])", "bond_dissociation_enthalpy_ev": 4.044}
{"bond": "C-C", "radicals_formed": "[CH2]CC#N + [CH2]CC(=O)N=[N+]=[N-]", "bond_dissociation_enthalpy_ev": 3.953}
{"bond": "C-C", "radicals_formed": "[CH2]CCCC#N + [N-]=[N+]=N[C]=O", "bond_dissociation_enthalpy_ev": 3.923}
{"bond": "C-C", "radicals_formed": "[CH2]CCC#N + [CH2]C(=O)N=[N+]=[N-]", "bond_dissociation_enthalpy_ev": 3.721}
{"bond": "C-C", "radicals_formed": "[CH2]C#N + [CH2]CCC(=O)N=[N+]=[N-]", "bond_dissociation_enthalpy_ev": 3.645}
{"bond": "C-N", "radicals_formed": "N#CCCCC[C]=O + [N]=[N+]=[N-]", "bond_dissociation_enthalpy_ev": 3.418}